**Computed bonds broken and formed (isolated molecules, 298.15 K, bond dissociation enthalpies in kcal/mol, ±0.6 kcal/mol)**

CC(=O)c1cccc(OCS(C)(=O)=O)c1 + C → Cc1cccc(OCS(C)(=O)=O)c1 + CC=O: ΔH 10.2 kcal/mol
  broken: C-C in CC(=O)c1cccc(OCS(C)(=O)=O)c1 98.2, C-H in C 104.7
  formed: C-C in Cc1cccc(OCS(C)(=O)=O)c1 103.6, C-H in CC=O 89.1

CCc1cccc(NC(=O)CC=O)c1 + Cl → O=CCCl + CCc1cccc(NC=O)c1: ΔH 15.4 kcal/mol
  broken: C-C in CCc1cccc(NC(=O)CC=O)c1 80.8, Cl-H in Cl 103.0
  formed: C-Cl in O=CCCl 74.6, C-H in CCc1cccc(NC=O)c1 93.8